Computed geometry (isolated molecules, Å, at the energy minimum)

47
C12H23FN6O3S2
C 0.182 -3.503 -3.032
N -2.066 2.229 2.338
N 2.571 1.349 -1.499
C -0.937 2.509 1.586
H 1.692 1.826 -1.647
N -0.068 -1.886 0.169
H 4.624 1.665 -1.666
H -3.632 4.343 1.770
H 3.266 -1.027 -1.943
C -3.711 -1.394 1.964
C 0.925 -1.165 -0.563
H -0.283 -2.764 -0.287
H -4.535 -1.983 2.358
H 3.755 3.062 -1.019
H 2.844 1.500 0.593
H 3.630 2.645 -2.741
H -0.420 3.449 1.643
C -2.445 0.968 2.016
H 1.378 -3.525 -1.497
C 3.326 -1.320 -0.898
C 3.701 2.235 -1.737
N -3.915 3.825 2.590
O 3.599 -0.213 -0.082
F 4.372 -2.160 -0.710
H -2.076 3.896 3.539
H -0.520 -4.220 -3.460
C -0.535 -2.180 -2.820
H -2.762 -1.853 2.224
H -1.352 -2.291 -2.106
O 0.647 -4.074 -1.828
C -0.709 1.378 0.857
N -1.650 0.419 1.119
H -0.970 -1.846 -3.764
S -3.846 0.223 2.743
N 2.133 -2.007 -0.507
C 2.582 0.772 -0.185
S 0.521 -0.793 -2.346
C 1.218 0.169 0.170
H -3.798 -1.297 0.887
H 1.000 -3.361 -3.744
H 1.228 -0.083 1.233
H -0.898 -1.324 0.326
H 2.239 -2.312 0.458
H -3.146 2.597 4.061
C -2.797 3.158 3.197
H -4.625 3.161 2.311
O 0.263 1.203 -0.070
SMILES: CN[C@@H]1O[C@@H](F)N[C@](N)(SCCO)[C@@H]1Oc1cn(CN)c(SC)n1

47
C12H23FN6O3S2
H -1.636 -0.137 -0.362
H -2.131 -1.038 3.843
N -0.525 -2.856 -3.893
O -3.946 -0.289 2.082
H 3.239 0.179 2.677
H -3.588 -2.232 1.442
H 1.057 -3.233 -2.610
C 0.692 -0.898 -1.398
N 2.597 1.970 1.834
H -4.296 -2.021 3.048
N 0.900 1.028 -2.571
C -3.562 -1.619 2.348
N 0.871 -1.191 -2.747
C 0.730 0.471 -1.339
O 0.631 1.312 -0.283
H 0.372 2.334 -4.918
H -0.513 0.517 4.395
C 1.276 1.863 -5.290
H 1.229 -0.192 0.989
H 2.769 2.575 1.046
C 0.974 -0.004 -3.389
C -0.850 0.325 1.448
S -0.754 -1.465 1.919
H 1.498 -2.548 -4.173
H -2.208 1.079 2.772
H 3.354 0.180 0.907
H 0.573 -1.670 -0.659
C -2.189 -1.719 2.993
H -1.232 -2.831 -3.172
H 4.491 1.121 1.879
H -1.806 1.434 0.058
H -2.031 -2.730 3.374
C 0.767 -2.509 -3.367
O 0.948 1.239 3.265
H 0.683 2.686 1.795
S 1.158 0.076 -5.123
C -0.368 1.288 3.637
C 0.601 0.701 0.993
H -3.405 0.019 1.330
H -0.800 -2.215 -4.625
C 3.457 0.795 1.808
H 1.395 2.053 -6.353
C 1.195 1.736 1.950
N -1.856 0.483 0.409
F -0.652 2.485 4.263
N -1.240 1.216 2.505
H 2.135 2.231 -4.740
SMILES: CN[C@@H]1O[C@@H](F)N[C@](N)(SCCO)[C@H]1Oc1cn(CN)c(SC)n1

44
C12H25N3O3S
S -2.088 1.472 -0.765
H -2.696 -0.672 -2.691
C -0.618 3.263 0.600
C -0.563 1.810 0.184
H -0.381 -3.154 -0.798
H 0.413 1.137 1.969
N 0.802 -0.979 0.241
H -0.509 -1.191 1.887
H 2.552 -3.766 -0.561
C 2.308 -2.705 -0.598
C -4.026 -1.013 -1.166
H 3.228 -2.151 -0.416
C 1.230 -2.392 0.437
H 2.563 3.813 -1.636
N 1.855 -0.032 0.359
C 1.784 -2.643 1.843
C -0.397 -0.593 0.979
H -1.378 4.365 -1.063
H -3.988 -1.479 -0.186
C 0.050 -3.328 0.186
O 0.559 3.960 -1.430
H 2.474 -0.265 1.131
H -0.745 -0.355 -1.549
H 1.946 -2.469 -1.599
H 2.402 -0.082 -0.489
N -2.686 -1.023 -1.744
O -0.813 3.602 1.746
O -1.555 -0.965 0.230
H 1.969 3.312 -0.039
H -4.449 -0.010 -1.056
H -4.680 -1.604 -1.803
H 2.038 5.039 -0.458
H -0.243 5.263 -0.025
H 2.664 -2.035 2.056
C -1.689 -0.331 -1.003
H -0.741 -3.203 0.921
C -0.459 0.875 1.373
H 1.035 -2.450 2.611
H -1.342 1.004 1.998
H 0.407 -4.357 0.242
C -0.444 4.300 -0.504
H 0.276 1.678 -0.498
H 2.088 -3.685 1.935
C 1.846 4.037 -0.851
SMILES: CN[C@@H]1O[C@@H](N(N)C(C)(C)C)C[C@H](C(=O)COC)S1

44
C12H25N3O3S
C -1.323 2.614 2.110
H 3.257 1.440 0.928
H 3.227 -3.257 -2.033
H 3.302 3.744 0.320
H -1.179 -1.159 2.750
H -0.290 -3.362 -2.995
H 0.617 -1.389 -1.780
C -3.449 1.315 2.021
N -1.059 -0.160 2.667
S 2.566 -0.783 -0.554
C -2.337 2.004 -0.084
H 2.163 -4.667 -2.241
H 1.321 1.159 -1.218
H -3.307 0.932 3.029
O 1.132 -3.977 -0.069
C 1.784 0.840 -0.277
C 2.425 3.133 0.121
H -1.166 2.311 3.143
H -1.896 3.542 2.112
H -1.415 2.314 -0.575
O 1.725 -2.958 -3.341
C 2.193 -3.576 -2.168
H 2.024 3.428 -0.848
C 0.019 -1.465 0.304
O 0.798 0.793 0.730
C -2.098 1.537 1.347
C 1.405 -3.172 -0.928
H 1.671 3.336 0.885
H -4.040 0.597 1.454
C -0.361 0.004 0.392
H -0.888 -2.042 0.113
H -0.716 0.332 -0.589
N 2.832 1.734 0.058
H 0.196 -2.978 -4.660
H 0.580 -4.569 -3.963
H 0.449 -1.809 1.243
C 0.488 -3.500 -3.755
H -0.357 2.801 1.646
N -1.409 0.220 1.338
H -3.996 2.256 2.078
H -2.814 1.223 -0.677
C 1.014 -1.709 -0.813
H -3.003 2.866 -0.063
H -0.083 0.059 2.843
SMILES: CN[C@@H]1O[C@H](N(N)C(C)(C)C)C[C@H](C(=O)COC)S1